Calculated bond dissociation enthalpy by substituent (isolated molecules, 298.15 K, ±2 kJ/mol)

| substituent | molecule | product | bond dissociation enthalpy (kJ/mol) |
| --- | --- | --- | --- |
| tert-butyl | COC(=O)C(O)(C#N)CC(C)(C)C | COC(=O)[C](O)CC(C)(C)C + [C]#N | 396.8 |
| chloro | COC(=O)C(O)(C#N)CCl | COC(=O)[C](O)CCl + [C]#N | 406.6 |
| H | COC(=O)C(C)(O)C#N | COC(=O)[C](C)O + [C]#N | 406.9 |
| ethyl | CCCC(O)(C#N)C(=O)OC | CCC[C](O)C(=O)OC + [C]#N | 411.4 |
| 4-fluorophenyl | COC(=O)C(O)(C#N)Cc1ccc(F)cc1 | COC(=O)[C](O)Cc1ccc(F)cc1 + [C]#N | 414.6 |
| carboxymethyl | COC(=O)C(O)(C#N)CCC(=O)O | COC(=O)[C](O)CCC(=O)O + [C]#N | 419.1 |

| substituent | molecule | product | bond dissociation enthalpy (kJ/mol) |
| --- | --- | --- | --- |
| 2-thienyl | O=C(Cc1cccs1)Oc1ccccc1 | O=C(Cc1cccs1)Oc1cc[c]cc1 + [H] | 474.1 |
| 2-oxopropyl | CC(=O)CCC(=O)Oc1ccccc1 | CC(=O)CCC(=O)Oc1cc[c]cc1 + [H] | 474.2 |
| methoxycarbonyl | COC(=O)CC(=O)Oc1ccccc1 | COC(=O)CC(=O)Oc1cc[c]cc1 + [H] | 474.2 |
| aminomethyl | NCCC(=O)Oc1ccccc1 | NCCC(=O)Oc1cc[c]cc1 + [H] | 474.3 |
| phenoxy | O=C(COc1ccccc1)Oc1ccccc1 | O=C(COc1ccccc1)Oc1cc[c]cc1 + [H] | 474.4 |
| 4-chlorophenyl | O=C(Cc1ccc(Cl)cc1)Oc1ccccc1 | O=C(Cc1ccc(Cl)cc1)Oc1cc[c]cc1 + [H] | 474.4 |
| acetamido | CC(=O)NCC(=O)Oc1ccccc1 | CC(=O)NCC(=O)Oc1cc[c]cc1 + [H] | 474.8 |
| hydroxy | O=C(CO)Oc1ccccc1 | O=C(CO)Oc1cc[c]cc1 + [H] | 474.9 |

| substituent | molecule | product | bond dissociation enthalpy (kJ/mol) |
| --- | --- | --- | --- |
| nitro | NCc1cccc([N+](=O)[O-])c1 | N[CH]c1cccc([N+](=O)[O-])c1 + [H] | 332.3 |
| cyano | N#Cc1cccc(CN)c1 | N#Cc1cccc([CH]N)c1 + [H] | 333.9 |
| fluoro | NCc1cccc(F)c1 | N[CH]c1cccc(F)c1 + [H] | 334.4 |
| mercapto | NCc1cccc(S)c1 | N[CH]c1cccc(S)c1 + [H] | 335.2 |
| 4-aminophenyl | NCc1cccc(-c2ccc(N)cc2)c1 | N[CH]c1cccc(-c2ccc(N)cc2)c1 + [H] | 335.7 |
| 4-methoxyphenyl | COc1ccc(-c2cccc(CN)c2)cc1 | COc1ccc(-c2cccc([CH]N)c2)cc1 + [H] | 335.7 |
| acetoxy | CC(=O)Oc1cccc(CN)c1 | CC(=O)Oc1cccc([CH]N)c1 + [H] | 335.9 |
| hydroxy | NCc1cccc(O)c1 | N[CH]c1cccc(O)c1 + [H] | 337.4 |